# Enthalpies of isomers (calculated, gas phase, 298.15 K)

## C11H13ClO (±0.6 kcal/mol)

| isomer | enthalpy above the lowest of these (kcal/mol) |
| --- | --- |
| COc1ccc([C@@H]2CC[C@H]2Cl)cc1 | 21.2 |
| ClCCO/C=C/Cc1ccccc1 | 19.9 |
| O=CC[C@@H](CCl)Cc1ccccc1 | 0.0 |

## C9H17NOS2 (±0.2 kcal/mol)

| isomer | enthalpy above the lowest of these (kcal/mol) |
| --- | --- |
| COCN(C)[C@@]12CCC[C@H]1SSC2 | 11.2 |
| COCN(C)[C@@]12CCC[C@@H]1SSC2 | 0.0 |

## C12H11N3O2S (±0.8 kcal/mol)

| isomer | enthalpy above the lowest of these (kcal/mol) |
| --- | --- |
| C#C[C@@H]1[C@@H]([N+](=O)[O-])Cc2ncsc2CCN1C#C | 131.3 |
| O/C(=C\c1nncs1)O[C@@H]1CNc2ccccc21 | 0.0 |